**Tautomers (calculated, isolated molecules, 298.15 K, ±0.7 kcal/mol)**

tautomer A	tautomer B	ΔH (A to B) (kcal/mol)	ΔG (A to B) (kcal/mol)	B at equilibrium (%)
CC=c1cccc2c1=CC(C(=O)OC)C=C2	CCc1cccc2ccc(C(=O)OC)cc12	-45.5	-45.2	>99
CC=c1cccc2ccc(=C(O)OC)cc12	CCc1cccc2ccc(C(=O)OC)cc12	-57.7	-56.3	>99